Proton affinities (computed, isolated molecules, 298.15 K, ±1.9 kJ/mol)

**CC(Cl)C1CO1**

| ion formed | atom | proton affinity (kJ/mol) |
| --- | --- | --- |
| CC(Cl)C1C[OH+]1 | O | 798 |

**C=NOC(=O)CC(=C)C**

| ion formed | atom | proton affinity (kJ/mol) |
| --- | --- | --- |
| C=NOC(=[OH+])CC(=C)C | O | 857 |
| C=[NH+]OC(=O)CC(=C)C | N | 855 |

**CN(C)NC(N)=S**

| ion formed | atom | proton affinity (kJ/mol) |
| --- | --- | --- |
| CN(C)NC(N)=[SH+] | S | 924 |
| C[NH+](C)NC(N)=S | N | 920 |

**COC(=O)C=CC=O**

| ion formed | atom | proton affinity (kJ/mol) |
| --- | --- | --- |
| COC(=[OH+])C=CC=O | O | 856 |

**CS(=O)CCl**

| ion formed | atom | proton affinity (kJ/mol) |
| --- | --- | --- |
| CS(=[OH+])CCl | O | 856 |

**CON1CCC(CO)C1**

| ion formed | atom | proton affinity (kJ/mol) |
| --- | --- | --- |
| CO[NH+]1CCC(CO)C1 | N | 961 |
| C[OH+]N1CCC(CO)C1 | O | 891 |

**NCc1ccc(S)nn1**

| ion formed | atom | proton affinity (kJ/mol) |
| --- | --- | --- |
| NCc1ccc(S)n[nH+]1 | N | 964 |
| [NH3+]Cc1ccc(S)nn1 | N | 935 |
| NCc1ccc(S)[nH+]n1 | N | 934 |
| NCc1ccc([SH2+])nn1 | S | 770 |

**Cn1cnnc1**

| ion formed | atom | proton affinity (kJ/mol) |
| --- | --- | --- |
| Cn1cn[nH+]c1 | N | 935 |

**ONC1CCNC(O)C1**

| ion formed | atom | proton affinity (kJ/mol) |
| --- | --- | --- |
| ONC1CC[NH2+]C(O)C1 | N | 954 |